## Reaction thermochemistry, computed (isolated molecules, 298.15 K, ±2 to 5 kJ/mol)

| reaction | type | heat of reaction (kJ/mol) | ΔG (kJ/mol) |
| --- | --- | --- | --- |
| Cc1cnc(C(C)C)o1 + chlorine (ClCl) = Cc1cnc(C(C)CCl)o1 + hydrogen chloride (Cl) | chlorination of a saturated carbon | -119.2 | -116.7 |
| Cc1cnc(C(C)C)o1 + chlorine (ClCl) = Cc1oc(C(C)C)nc1Cl + hydrogen chloride (Cl) | chlorination of the aromatic ring | -115.5 | -113.6 |
| Cc1cnc(C(F)F)[nH]1 + methane (C) = Cc1cnc(C)[nH]1 + FCF | exchange of groups with methane | 19.1 | 10.7 |
| Cc1cnc(C(F)F)[nH]1 + chlorine (ClCl) = FC(F)c1ncc(CCl)[nH]1 + hydrogen chloride (Cl) | chlorination of a saturated carbon | -109.1 | -106.8 |
| Cc1cnc(C(N)=O)c2cc(C(C)(C)C)nnc12 + methane (C) = ethane (CC) + Cc1cnc(C(N)=O)c2cc(C(C)C)nnc12 | exchange of groups with methane | 19.5 | 12.4 |
| Cc1cnc(C(N)=O)c2cc(C(C)(C)C)nnc12 + water (O) = Cc1cnc(C(=O)O)c2cc(C(C)(C)C)nnc12 + ammonia (N) | hydrolysis of the C(=O)-N bond | 13.5 | 15.2 |
| Cc1cnc(C(N)=O)o1 + methane (C) = Cc1cnc(C)o1 + formamide (NC=O) | exchange of groups with methane | 22.3 | 12.1 |
| Cc1cnc(CC2(OC(F)(F)F)CNCC3CCCCC32)nc1 + chlorine (ClCl) = Cc1cnc(CC2(OC(F)(F)F)CNCC3(Cl)CCCCC32)nc1 + hydrogen chloride (Cl) | chlorination of a saturated carbon | -122.9 | -120.0 |
| Cc1cnc(CC2(OC(F)(F)F)CNCC3CCCCC32)nc1 + chlorine (ClCl) = Cc1cnc(CC2(OC(F)(F)F)CNC(Cl)C3CCCCC32)nc1 + hydrogen chloride (Cl) | chlorination of a saturated carbon | -156.3 | -154.0 |
| Cc1cnc(CNc2ccc3c(c2)CCC3)[nH]1 + chlorine (ClCl) = Cc1cnc(C(Cl)Nc2ccc3c(c2)CCC3)[nH]1 + hydrogen chloride (Cl) | chlorination of a saturated carbon | -136.7 | -136.1 |
| Cc1cnc(CNc2ccc3c(c2)CCC3)[nH]1 + methane (C) = CNc1ccc2c(c1)CCC2 + Cc1cnc(C)[nH]1 | exchange of groups with methane | 24.7 | 9.3 |
| Cc1cnc(Cl)cc1Cl + chlorine (ClCl) = ClCc1cnc(Cl)cc1Cl + hydrogen chloride (Cl) | chlorination of a saturated carbon | -105.5 | -103.2 |
| Cc1cnc(Cl)cc1Cl + chlorine (ClCl) = Cc1cnc(Cl)c(Cl)c1Cl + hydrogen chloride (Cl) | chlorination of the aromatic ring | -103.7 | -100.8 |
| Cc1cnc(F)s1 + chlorine (ClCl) = Fc1ncc(CCl)s1 + hydrogen chloride (Cl) | chlorination of a saturated carbon | -107.4 | -105.5 |